## Conformers, calculated (isolated molecules, atoms numbered as in the SMILES, hydrogens last, from a machine-learned potential, ±0.4 kJ/mol)

### Cc1cccc(/N=C/c2ccc(/C=N/O)cc2)c1

conformer,shape,energy above the lowest (kJ/mol)
1,C5-C6-N7-C8 -42°; N7-C8-C9-C10 -1°; C11-C12-C13-N14 179°; C13-N14-O15-H29 180°,0.00
2,C5-C6-N7-C8 42°; N7-C8-C9-C10 1°; C11-C12-C13-N14 1°; C13-N14-O15-H29 -180°,0.03
3,C5-C6-N7-C8 139°; N7-C8-C9-C10 -1°; C11-C12-C13-N14 179°; C13-N14-O15-H29 180°,0.23

### Cc1cccc(/N=C\c2ccc(/C=N\O)cc2)c1

conformer,shape,energy above the lowest (kJ/mol)
1,C5-C6-N7-C8 -116°; N7-C8-C9-C10 26°; C11-C12-C13-N14 -177°; C13-N14-O15-H29 179°,0.00
2,C5-C6-N7-C8 -108°; N7-C8-C9-C10 17°; C11-C12-C13-N14 179°; C13-N14-O15-H29 -180°,0.36
3,C5-C6-N7-C8 -119°; N7-C8-C9-C10 27°; C11-C12-C13-N14 -5°; C13-N14-O15-H29 -179°,0.64
4,C5-C6-N7-C8 -80°; N7-C8-C9-C10 -12°; C11-C12-C13-N14 179°; C13-N14-O15-H29 -180°,1.04

### CO/C=C/C(F)(F)F

conformer,shape,energy above the lowest (kJ/mol)
1,C1-O2-C3-C4 0°; C3-C4-C5-F6 -1°,0.00
2,C1-O2-C3-C4 -180°; C3-C4-C5-F6 -121°,9.02

### CO/C=C\C(F)(F)F

conformer,shape,energy above the lowest (kJ/mol)
1,C1-O2-C3-C4 175°; C3-C4-C5-F6 2°,0.00
2,C1-O2-C3-C4 -1°; C3-C4-C5-F6 -60°,3.92